**Vibrations, computed (isolated molecules, harmonic)**

CC(=O)Oc1cccnc1C=O, C8H7NO3

Frequencies (harmonic, cm-1): 64, 89, 96, 111, 133, 190, 232, 302, 320, 411, 451, 457, 537, 565, 581, 652, 699, 744, 772, 824, 884, 927, 960, 1001, 1023, 1028, 1068, 1075, 1132, 1201, 1226, 1256, 1289, 1309, 1397, 1406, 1472, 1481, 1486, 1492, 1619, 1634, 1761, 1838, 2985, 3069, 3149, 3185, 3187, 3205, 3218
Zero-point energy: 3.793 eV
Entropy at 298.15 K (vibrations below 60 cm^-1 counted as 60): 429.1 J/(mol K)
Rotational constants (GHz): 1.791, 0.786, 0.615

O=C(CCO)Nc1cccc(Cl)c1, C9H10ClNO2

Frequencies (harmonic, cm-1): 18, 42, 66, 98, 164, 186, 214, 251, 280, 297, 387, 433, 436, 447, 529, 562, 577, 587, 629, 686, 695, 730, 799, 866, 874, 914, 920, 927, 1001, 1002, 1013, 1075, 1102, 1107, 1130, 1184, 1188, 1226, 1254, 1270, 1330, 1339, 1390, 1403, 1437, 1440, 1459, 1512, 1521, 1572, 1638, 1647, 1746, 3030, 3037, 3087, 3110, 3187, 3196, 3222, 3263, 3627, 3785
Zero-point energy: 4.906 eV
Entropy at 298.15 K (vibrations below 60 cm^-1 counted as 60): 463.5 J/(mol K)
Rotational constants (GHz): 2.136, 0.264, 0.238

OCCOc1ncn[nH]1, C4H7N3O2

Frequencies (harmonic, cm-1): 64, 69, 176, 204, 298, 356, 443, 502, 535, 651, 683, 699, 752, 859, 898, 957, 975, 1035, 1091, 1102, 1111, 1140, 1220, 1261, 1296, 1319, 1331, 1387, 1412, 1461, 1487, 1500, 1502, 1561, 1631, 3002, 3070, 3088, 3145, 3279, 3639, 3689
Zero-point energy: 3.464 eV
Entropy at 298.15 K (vibrations below 60 cm^-1 counted as 60): 373.2 J/(mol K)
Rotational constants (GHz): 3.677, 1.178, 0.930